Geometry, computed (isolated molecules, Å, at the energy minimum):

**NC(=O)c1cc(OC(F)(F)F)c(NO)c2c(C(=O)O)[nH]cc12, C11H8F3N3O5**

Rotational constants (GHz): 0.330, 0.240, 0.149

30
NC(=O)c1cc(OC(F)(F)F)c(NO)c2c(C(=O)O)[nH]cc12 C11H8F3N3O5
N 0.5003 -4.1554 -0.6006
C 0.5513 -2.9845 -1.2990
O 0.7989 -2.9598 -2.4927
C 0.2593 -1.7440 -0.5291
C -0.3867 -1.7529 0.6795
C -0.6234 -0.5497 1.3737
O -1.2100 -0.6311 2.6461
C -2.5565 -0.7430 2.6745
F -2.9292 -0.7478 3.9397
F -3.1591 0.2687 2.0544
F -2.9866 -1.8680 2.1031
C -0.2286 0.6930 0.9284
N -0.5018 1.8456 1.6641
O 0.6971 2.5549 1.9658
C 0.3963 0.7427 -0.3530
C 0.8346 1.7868 -1.1952
C 0.8187 3.2321 -1.1623
O 0.4643 3.9705 -0.2677
O 1.2727 3.7479 -2.3356
N 1.3117 1.1830 -2.3355
C 1.2105 -0.1513 -2.2905
C 0.6318 -0.4805 -1.0620
H 0.8017 -4.9729 -1.1003
H 0.6095 -4.1554 0.3956
H -0.7416 -2.6688 1.1281
H -0.8966 1.6061 2.5629
H 0.6384 3.3003 1.3469
H 1.2385 4.7059 -2.2296
H 1.6683 1.7152 -3.1109
H 1.5159 -0.7878 -3.0987

**NC(=O)c1cc(OC(F)(F)F)cc([C@H](N)O)c1, C9H9F3N2O3**

Rotational constants (GHz): 0.548, 0.319, 0.211

26
NC(=O)c1cc(OC(F)(F)F)cc([C@H](N)O)c1 C9H9F3N2O3
N -1.6024 3.2286 0.0934
C -1.1068 2.4216 1.0737
O -1.1664 2.7220 2.2506
C -0.4590 1.1488 0.6191
C -0.2646 0.1693 1.5945
C 0.3259 -1.0217 1.2169
O 0.5741 -2.0895 2.0718
C 0.2002 -2.0288 3.3642
F 0.5420 -3.1746 3.9234
F -1.1141 -1.8661 3.5104
F 0.8013 -1.0427 4.0271
C 0.7351 -1.2543 -0.0918
C 0.5447 -0.2727 -1.0519
C 1.0093 -0.4736 -2.4775
N 0.0260 0.0474 -3.3907
O 1.2938 -1.8580 -2.6358
C -0.0553 0.9346 -0.6923
H -1.7876 2.8662 -0.8220
H -2.1350 4.0215 0.4027
H -0.5796 0.3834 2.6029
H 1.1931 -2.1967 -0.3471
H 1.9272 0.1000 -2.6357
H 0.3594 0.0174 -4.3444
H -0.8230 -0.5006 -3.3333
H 1.7370 -1.9759 -3.4780
H -0.1754 1.6945 -1.4501

**NC(=O)c1cc(OC[C@H]2C[C@H](O)CNCN2)on1, C10H16N4O4**

Rotational constants (GHz): 0.981, 0.182, 0.166

34
NC(=O)c1cc(OC[C@H]2C[C@H](O)CNCN2)on1 C10H16N4O4
N -1.0817 4.7858 -3.7719
C -0.2072 3.8814 -3.2843
O 0.8136 3.5319 -3.8446
C -0.5807 3.3084 -1.9582
C 0.1573 2.3500 -1.2252
C -0.6109 2.1868 -0.1128
O -0.5264 1.4654 0.9912
C 0.5850 0.5532 1.0406
C 0.3007 -0.7180 0.2566
C 1.5359 -1.6425 0.3226
C 1.1723 -3.1176 0.4664
O 0.3224 -3.5443 -0.5829
C 0.5884 -3.4262 1.8640
N 0.1539 -2.2296 2.5771
C -1.0804 -1.6555 2.0928
N -0.9327 -1.3999 0.6666
O -1.7068 2.9556 -0.1602
N -1.6809 3.6800 -1.3532
H -1.9023 5.0311 -3.2490
H -0.8870 5.2157 -4.6561
H 1.0834 1.8867 -1.5039
H 0.7175 0.3234 2.0938
H 1.4828 1.0516 0.6707
H 0.1317 -0.4482 -0.7867
H 2.1180 -1.5217 -0.5908
H 2.1700 -1.3587 1.1645
H 2.0799 -3.7080 0.3438
H -0.4864 -3.0273 -0.4580
H -0.2153 -4.1605 1.7295
H 1.3622 -3.8882 2.4767
H 0.0796 -2.4121 3.5669
H -1.2738 -0.7474 2.6755
H -1.9473 -2.3214 2.2009
H -1.7349 -0.8797 0.3375

**NC(=O)c1cc(Oc2ccccn2)cc(B(O)O)c1, C12H11BN2O4**

Rotational constants (GHz): 0.518, 0.225, 0.170

30
NC(=O)c1cc(Oc2ccccn2)cc(B(O)O)c1 C12H11BN2O4
N 0.0899 2.3717 -3.5386
C 0.2363 1.1085 -3.0464
O 0.8522 0.2480 -3.6466
C -0.4264 0.8335 -1.7315
C 0.0016 -0.2935 -1.0370
C -0.5701 -0.5852 0.1903
O -0.2371 -1.7317 0.8879
C 1.0720 -1.9578 1.1954
C 1.3855 -3.2539 1.6126
C 2.6962 -3.5083 1.9618
C 3.6350 -2.4787 1.8805
C 3.2041 -1.2367 1.4536
N 1.9335 -0.9673 1.1151
C -1.5727 0.2114 0.7186
C -2.0334 1.3324 0.0219
B -3.1848 2.2417 0.5659
O -3.5104 3.3545 -0.1476
O -3.8871 1.9905 1.7096
C -1.4385 1.6347 -1.2064
H -0.1725 3.1250 -2.9322
H 0.6351 2.5923 -4.3524
H 0.7730 -0.9173 -1.4632
H 0.6155 -4.0091 1.6469
H 2.9889 -4.4960 2.2879
H 4.6703 -2.6392 2.1395
H 3.8940 -0.4074 1.3750
H -1.9801 -0.0739 1.6811
H -4.2337 3.8369 0.2576
H -3.6270 1.1869 2.1586
H -1.8091 2.4879 -1.7576

**NC(=O)c1cc(S(N)(=O)=O)cc(NCO)n1, C7H10N4O4S**

Rotational constants (GHz): 0.658, 0.323, 0.232

26
NC(=O)c1cc(S(N)(=O)=O)cc(NCO)n1 C7H10N4O4S
N 0.7048 2.8519 -1.8893
C -0.1001 1.7951 -2.1327
O -0.6879 1.6105 -3.1816
C -0.2200 0.8241 -0.9877
C -1.0660 -0.2543 -1.1272
C -1.1407 -1.1359 -0.0463
S -2.2089 -2.5453 -0.1297
N -1.4720 -3.4939 -1.2388
O -3.4404 -2.1079 -0.6969
O -2.1371 -3.2015 1.1348
C -0.4188 -0.9111 1.0995
C 0.4080 0.2310 1.1411
N 1.1198 0.5236 2.2783
C 2.1015 1.5769 2.2468
O 3.1817 1.3292 1.3790
N 0.5175 1.0672 0.1121
H 0.7834 3.5649 -2.5893
H 1.0967 2.9759 -0.9750
H -1.6311 -0.3850 -2.0365
H -2.0499 -3.6485 -2.0512
H -1.0916 -4.3366 -0.8358
H -0.4994 -1.5801 1.9440
H 1.3214 -0.2602 2.8744
H 1.5916 2.5005 1.9764
H 2.5187 1.6733 3.2440
H 2.8189 1.3360 0.4878

**NC(=O)c1cc2c(Cl)nccc2nn1, C8H5ClN4O**

Rotational constants (GHz): 1.082, 0.447, 0.317

19
NC(=O)c1cc2c(Cl)nccc2nn1 C8H5ClN4O
N -2.9848 -1.5267 -1.7973
C -1.7087 -1.1856 -2.0583
O -1.1533 -1.3353 -3.1305
C -0.9740 -0.5834 -0.8931
C 0.3404 -0.2119 -1.0407
C 0.9657 0.3373 0.0813
C 2.3204 0.7867 0.1600
Cl 3.3043 0.6553 -1.2539
N 2.8634 1.2864 1.2223
C 2.0928 1.3961 2.3474
C 0.7870 1.0082 2.4140
C 0.1929 0.4594 1.2533
N -1.1115 0.0682 1.3184
N -1.6706 -0.4410 0.2620
H -3.5344 -1.9315 -2.5312
H -3.3671 -1.3601 -0.8839
H 0.8400 -0.3510 -1.9877
H 2.5964 1.8214 3.2030
H 0.2010 1.1075 3.3148